A distorted molecule: calculated positions (Å) and forces (eV/Å, ±0.009); atoms in the order of the SMILES, hydrogens last

## C=CCSSCCN

Energy above the relaxed shape: 9.106 eV

| atom | x (Å) | y (Å) | z (Å) | Fx (eV/Å) | Fy (eV/Å) | Fz (eV/Å) |
| --- | --- | --- | --- | --- | --- | --- |
| C1 | 0.093 | 1.785 | -1.859 | 5.924 | 43.267 | 13.838 |
| C2 | -0.036 | 0.835 | -2.232 | -4.687 | -44.479 | -13.362 |
| C3 | -1.291 | -0.069 | -2.230 | 2.131 | 0.048 | 1.755 |
| S4 | -1.729 | -1.159 | -0.761 | 1.477 | -0.614 | -1.604 |
| S5 | -1.802 | 0.005 | 0.805 | -1.144 | 1.750 | 1.448 |
| C6 | -0.170 | 0.208 | 1.496 | 0.795 | -11.298 | -10.145 |
| C7 | 0.423 | -1.204 | 2.038 | -0.218 | 5.805 | 1.478 |
| N8 | 1.723 | -1.088 | 2.531 | 1.823 | 0.129 | 2.550 |
| H9 | 1.154 | 2.339 | -1.821 | -2.338 | -1.115 | 0.245 |
| H10 | -0.810 | 2.660 | -1.722 | 2.255 | -2.581 | 0.031 |
| H11 | 0.731 | -0.110 | -2.362 | -0.437 | 2.989 | -0.002 |
| H12 | -2.067 | 0.526 | -2.252 | -4.201 | 3.306 | 0.008 |
| H13 | -1.423 | -0.649 | -3.071 | 0.374 | -1.722 | -1.726 |
| H14 | 0.068 | 0.892 | 2.014 | 1.866 | 9.304 | 7.660 |
| H15 | 0.542 | 0.352 | 0.610 | -1.072 | 0.187 | 0.662 |
| H16 | -0.130 | -1.201 | 2.889 | -2.315 | -1.820 | 2.241 |
| H17 | 0.337 | -1.905 | 1.322 | -0.638 | -2.545 | -1.972 |
| H18 | 2.003 | -0.520 | 3.371 | -1.274 | -0.871 | -1.464 |
| H19 | 2.408 | -0.986 | 1.863 | 1.679 | 0.258 | -1.642 |